# Isomers (computed, gas phase, 298.15 K, from a machine-learned potential, ±0.2 kcal/mol)

## C9H16OSi

| isomer | ΔH relative to the lowest isomer listed (kcal/mol) |
| --- | --- |
| C=C(/C=C\[Si](C)(C)C)[C@@H]1CO1 | 4.6 |
| C=C(/C=C/[Si](C)(C)C)[C@@H]1CO1 | 0.0 |

## C17H25N3O

| isomer | ΔH relative to the lowest isomer listed (kcal/mol) |
| --- | --- |
| CC[C@@H]1CCC[C@@]1(/N=N/C1CCCC1)Oc1cccnc1 | 0.5 |
| CC[C@@H]1CCC[C@]1(/N=N/C1CCCC1)Oc1cccnc1 | 0.0 |

## C11H12O

| isomer | ΔH relative to the lowest isomer listed (kcal/mol) |
| --- | --- |
| Cc1cccc(/C=C/CC=O)c1 | 0.0 |
| Cc1cccc(/C=C\CC=O)c1 | 1.3 |